**Bond lengths and angles (computed, isolated molecules, atoms numbered as in the SMILES, hydrogens last)**

**CCO[C@H]1CC[C@@H](C=O)[C@@H](OC)C1**

bond	length (Å)
C1-C2	1.509
C2-O3	1.414
O3-C4	1.415
C4-C5	1.516
C5-C6	1.527
C6-C7	1.525
C7-C8	1.514
C8=O9	1.209
C7-C10	1.528
C10-O11	1.417
O11-C12	1.411
C10-C13	1.524
C13-C4	1.527

angle	value (degrees)
C1-C2-O3	108.0
C2-O3-C4	114.0
O3-C4-C5	107.6
O3-C4-C13	111.8
C5-C4-C13	110.5
C4-C5-C6	111.4
C5-C6-C7	112.1
C6-C7-C8	112.6
C6-C7-C10	110.6
C8-C7-C10	111.3
C7-C8-O9	123.8
C7-C10-O11	107.7
C7-C10-C13	110.7
O11-C10-C13	112.9

**C#Cc1cc2ccccc2cc1C[C@H](O)CCO**

bond	length (Å)
C1#C2	1.208
C2-C3	1.431
C3:C4	1.378
C4:C5	1.413
C5:C6	1.417
C6:C7	1.371
C7:C8	1.413
C8:C9	1.372
C9:C10	1.416
C10:C11	1.418
C11:C12	1.373
C12-C13	1.501
C13-C14	1.529
C14-O15	1.430
C14-C16	1.516
C16-C17	1.522
C17-O18	1.413
C12:C3	1.431
C10:C5	1.417

angle	value (degrees)
C1-C2-C3	179.9
C2-C3-C4	119.6
C2-C3-C12	120.1
C4-C3-C12	120.3
C3-C4-C5	121.2
C4-C5-C6	121.9
C4-C5-C10	118.8
C6-C5-C10	119.3
C5-C6-C7	120.5
C6-C7-C8	120.3
C7-C8-C9	120.4
C8-C9-C10	120.5
C9-C10-C11	122.0
C9-C10-C5	119.1

**C[S@](=O)[C@H]1C(=O)N[C@@H]1F**

bond	length (Å)
C1-S2	1.794
S2=O3	1.481
S2-C4	1.808
C4-C5	1.545
C5=O6	1.196
C5-N7	1.373
N7-C8	1.434
C8-F9	1.371
C8-C4	1.542

angle	value (degrees)
C1-S2-O3	107.8
C1-S2-C4	96.0
O3-S2-C4	105.4
S2-C4-C5	114.5
S2-C4-C8	112.1
C5-C4-C8	84.9
C4-C5-O6	135.9
C4-C5-N7	90.6
O6-C5-N7	133.5
C5-N7-C8	95.9
N7-C8-F9	113.1
N7-C8-C4	88.5
F9-C8-C4	113.7

**C[S@](=O)[C@@H]1C(=O)N[C@H]1F**

bond	length (Å)
C1-S2	1.793
S2=O3	1.478
S2-C4	1.806
C4-C5	1.543
C5=O6	1.198
C5-N7	1.372
N7-C8	1.437
C8-F9	1.369
C8-C4	1.540

angle	value (degrees)
C1-S2-O3	108.0
C1-S2-C4	94.4
O3-S2-C4	106.7
S2-C4-C5	113.4
S2-C4-C8	114.1
C5-C4-C8	85.1
C4-C5-O6	135.6
C4-C5-N7	90.7
O6-C5-N7	133.6
C5-N7-C8	95.8
N7-C8-F9	112.8
N7-C8-C4	88.4
F9-C8-C4	113.3

**C#CC/C(C[N+](=O)[O-])=N\O**

bond	length (Å)
C1#C2	1.204
C2-C3	1.459
C3-C4	1.507
C4-C5	1.489
C5-N6	1.504
N6=O7	1.218
N6-O8	1.220
C4=N9	1.278
N9-O10	1.394

angle	value (degrees)
C1-C2-C3	178.3
C2-C3-C4	113.1
C3-C4-C5	121.8
C3-C4-N9	123.4
C5-C4-N9	114.8
C4-C5-N6	111.4
C5-N6-O7	116.2
C5-N6-O8	118.0
O7-N6-O8	125.9
C4-N9-O10	111.1